Torsional energies of FC(F)(F)c1cncs1 (calculated, gas phase, the rest relaxed at each angle, atoms numbered as in the SMILES, hydrogens last, from a machine-learned potential, ±0.4 kJ/mol):

F1-C2-C5-C6 angle (degrees),relative energy (kJ/mol)
0,0.0
60,3.6
120,0.0
180,3.6
240,0.0
300,3.6